Computed reaction enthalpies from bond strengths (gas phase, 298.15 K, bond dissociation enthalpies in kcal/mol, ±0.6 kcal/mol):

NCC1CCCC1C(=O)OO + methane, C -> CC(=O)C1CCCC1CN + hydrogen peroxide, OO
Broken: C-O in NCC1CCCC1C(=O)OO 83.5, C-H in methane, C 104.7
Formed: C-C in CC(=O)C1CCCC1CN 85.1, O-H in hydrogen peroxide, OO 86.9
ΔH = 188.2 - 172.0 = 16.2 kcal/mol

NCC1CCCC1Cc1ccccc1 + chloromethane, CCl -> methylamine, CN + ClCC1CCCC1Cc1ccccc1
Broken: N-C in NCC1CCCC1Cc1ccccc1 85.7, C-Cl in chloromethane, CCl 83.6
Formed: N-C in methylamine, CN 84.2, C-Cl in ClCC1CCCC1Cc1ccccc1 85.6
ΔH = 169.3 - 169.8 = -0.5 kcal/mol